Vibrations (calculated, gas phase, harmonic)

N[C@H]1CCC[C@H](Cl)C1, C6H12ClN

Harmonic vibrations (cm^-1): 124, 163, 234, 273, 275, 320, 365, 419, 449, 490, 642, 756, 815, 848, 876, 892, 907, 930, 1014, 1024, 1045, 1079, 1109, 1117, 1159, 1207, 1223, 1274, 1284, 1298, 1340, 1372, 1379, 1386, 1393, 1411, 1422, 1484, 1488, 1494, 1506, 1656, 2978, 3028, 3034, 3042, 3050, 3070, 3086, 3093, 3100, 3122, 3494, 3580
Zero-point energy: 470.3 kJ/mol
Entropy at 298.15 K (vibrations below 60 cm^-1 counted as 60): 365.4 J/(mol K)
Rotational constants (GHz): 2.930, 1.147, 0.947

N[C@H]1CCC[C@H](N)C1, C6H14N2

Harmonic vibrations (cm^-1): 144, 160, 240, 256, 277, 341, 360, 374, 451, 484, 497, 668, 782, 830, 849, 870, 896, 907, 924, 994, 1021, 1044, 1056, 1091, 1108, 1124, 1145, 1196, 1216, 1266, 1284, 1301, 1344, 1369, 1374, 1385, 1392, 1407, 1417, 1434, 1481, 1485, 1491, 1502, 1655, 1657, 2970, 2996, 3013, 3024, 3043, 3052, 3063, 3065, 3076, 3093, 3479, 3496, 3567, 3582
Zero-point energy: 538.7 kJ/mol
Entropy at 298.15 K (vibrations below 60 cm^-1 counted as 60): 362.7 J/(mol K)
Rotational constants (GHz): 2.951, 1.749, 1.335

N[C@H]1CCC[C@@H](N)C1, C6H14N2

Harmonic vibrations (cm^-1): 156, 158, 239, 247, 280, 302, 376, 420, 426, 459, 498, 554, 791, 853, 855, 870, 901, 920, 948, 974, 1035, 1060, 1079, 1090, 1096, 1145, 1163, 1208, 1223, 1278, 1284, 1298, 1321, 1347, 1355, 1380, 1389, 1411, 1426, 1433, 1485, 1489, 1496, 1508, 1654, 1657, 2942, 3006, 3011, 3021, 3023, 3025, 3063, 3070, 3076, 3082, 3482, 3492, 3568, 3578
Zero-point energy: 538.2 kJ/mol
Entropy at 298.15 K (vibrations below 60 cm^-1 counted as 60): 364.2 J/(mol K)
Rotational constants (GHz): 3.022, 1.642, 1.146

N[C@H]1CCC[C@H](O[N+](=O)[O-])C1, C6H12N2O3

Harmonic vibrations (cm^-1): 69, 84, 93, 169, 223, 259, 283, 305, 363, 384, 423, 467, 490, 616, 694, 711, 776, 802, 846, 860, 890, 901, 908, 943, 982, 1025, 1040, 1063, 1082, 1111, 1124, 1173, 1217, 1254, 1280, 1298, 1309, 1344, 1346, 1375, 1386, 1395, 1406, 1415, 1427, 1486, 1491, 1496, 1512, 1657, 1689, 2982, 3030, 3036, 3045, 3054, 3073, 3094, 3096, 3104, 3129, 3498, 3585
Zero-point energy: 512.4 kJ/mol
Entropy at 298.15 K (vibrations below 60 cm^-1 counted as 60): 417.0 J/(mol K)
Rotational constants (GHz): 2.250, 0.679, 0.582

N[C@H]1CCC[C@@H](S)C1, C6H13NS

Harmonic vibrations (cm^-1): 134, 156, 193, 221, 262, 284, 345, 360, 408, 442, 474, 528, 738, 811, 851, 856, 889, 915, 934, 954, 993, 1041, 1075, 1088, 1117, 1128, 1175, 1214, 1248, 1281, 1287, 1297, 1315, 1346, 1359, 1378, 1380, 1412, 1427, 1484, 1489, 1495, 1507, 1655, 2693, 2940, 3018, 3024, 3025, 3027, 3037, 3072, 3080, 3084, 3094, 3494, 3580
Zero-point energy: 491.1 kJ/mol
Entropy at 298.15 K (vibrations below 60 cm^-1 counted as 60): 376.8 J/(mol K)
Rotational constants (GHz): 2.797, 1.111, 0.842

NC[C@H]1CCC[C@H](Br)C1, C7H14BrN

Harmonic vibrations (cm^-1): 75, 103, 137, 211, 224, 246, 281, 331, 388, 438, 473, 490, 544, 676, 796, 836, 868, 872, 886, 918, 967, 995, 1036, 1060, 1079, 1095, 1122, 1128, 1161, 1168, 1234, 1236, 1286, 1297, 1315, 1327, 1344, 1359, 1384, 1394, 1395, 1412, 1431, 1477, 1483, 1494, 1503, 1519, 1658, 2976, 2996, 3001, 3011, 3014, 3042, 3050, 3068, 3089, 3095, 3114, 3119, 3501, 3589
Zero-point energy: 543.2 kJ/mol
Entropy at 298.15 K (vibrations below 60 cm^-1 counted as 60): 406.6 J/(mol K)
Rotational constants (GHz): 1.571, 0.750, 0.583